Calculated geometry (isolated molecules, Å, at the energy minimum)

16
C5H8O2S
H 0.25 1.89 -0.37
C -0.16 -0.20 -0.62
H 0.43 2.49 2.26
H -0.75 -0.99 -0.16
C -0.07 1.58 2.56
H -0.57 1.72 3.51
H 1.37 -1.86 -3.23
H 0.62 0.74 2.62
H 1.23 0.31 -2.22
C 0.65 -0.49 -1.78
C -0.25 0.99 -0.03
S -1.34 1.17 1.36
O -1.83 -0.19 1.70
C 0.74 -1.69 -2.37
O 0.12 -2.83 -1.99
H -0.44 -2.66 -1.23

Structure: C[S@](=O)/C=C/C=C\O

16
C5H8O2S
O -1.71 0.57 1.03
C -0.24 -0.08 -1.46
C -0.06 -0.51 -2.71
H -1.22 -0.02 -1.02
O -1.04 -0.90 -3.56
H 1.86 1.03 1.08
H -0.01 -1.10 2.49
C 0.93 0.75 0.61
H -0.78 -0.03 3.71
S -0.46 1.08 1.65
H -1.89 -0.81 -3.11
C 0.90 0.31 -0.66
H 0.91 -0.59 -3.17
H 1.87 0.23 -1.15
C -0.02 -0.10 2.93
H 0.96 0.16 3.34

Structure: C[S@](=O)/C=C\C=C\O

26
C10H12F3N
C 2.40 -0.08 2.06
H -0.20 1.20 -0.17
C 0.90 -0.91 -1.34
C 1.23 -0.96 0.12
H -0.67 -0.25 -2.66
C -1.57 1.94 -1.47
H -1.23 -0.83 -1.10
H -1.36 2.99 -1.25
N -0.41 1.14 -1.16
H 1.67 -0.35 -1.88
H 0.34 -2.60 2.96
F -3.34 0.41 -1.04
C 0.84 -1.89 2.33
H -0.12 -2.57 0.54
H 1.95 -1.00 3.94
H 3.10 0.63 2.48
F -2.63 1.59 0.61
H 0.87 -1.92 -1.75
C -0.45 -0.25 -1.59
C 2.14 -0.06 0.69
H -1.80 1.86 -2.53
C 0.59 -1.87 0.96
C 1.75 -0.99 2.88
C -2.84 1.61 -0.71
H 2.64 0.65 0.05
F -3.79 2.51 -0.96

Structure: FC(F)(F)CNCCc1ccccc1

30
C9H13N4O2PS
H 1.22 0.09 -0.78
H 1.13 3.97 0.66
H -3.86 -0.85 1.22
H 3.27 2.93 -2.64
H 2.17 4.61 -0.60
H -0.93 0.87 -1.17
S -2.20 -5.76 0.53
N -0.70 -0.02 1.13
C 1.46 3.82 -0.37
P 2.31 2.21 -0.54
C -2.02 0.34 1.23
N 0.21 -5.37 0.23
H -2.30 1.38 1.35
O -2.37 -3.16 0.92
C -2.79 -0.79 1.15
N -0.28 -4.13 0.47
H 0.60 3.90 -1.03
H 0.34 -1.88 0.88
H 0.09 1.86 1.43
C 2.53 2.17 -2.36
C -1.57 -4.17 0.66
H 2.92 1.20 -2.66
N -0.63 -6.33 0.22
C -1.89 -1.86 0.99
C -0.60 -1.38 0.98
C 0.86 1.06 -0.43
C 0.41 0.90 1.02
H 1.24 0.53 1.63
H 1.60 2.37 -2.88
O -0.22 1.51 -1.24

Structure: CP(C)[C@H](O)Cn1ccc(Oc2nnns2)c1

31
C11H15BN2O2
H -0.35 -0.67 -1.49
H -2.19 -2.30 4.75
C -1.15 0.48 1.05
H 0.92 -3.16 3.80
H 1.15 2.59 -5.46
H 0.81 -0.48 -3.63
H 1.33 0.94 -5.50
N -0.33 -0.64 1.04
H -0.77 3.59 -1.34
H 0.43 -0.59 0.38
C 0.68 1.66 -3.72
H -1.98 2.21 0.30
H 0.37 3.77 -3.51
H -0.82 -1.07 4.94
O 1.58 -3.13 3.10
B 1.28 -2.19 2.16
N 1.39 1.77 -4.93
C -1.30 1.40 0.08
H -1.74 0.58 1.95
H 0.42 -0.39 3.01
C 0.06 -1.19 2.33
C -1.38 -1.75 4.30
C -0.42 2.69 -1.84
C -0.62 1.45 -1.21
H 2.80 -2.68 1.06
H -1.68 -2.53 2.37
C -1.09 -1.87 3.01
O 2.07 -2.06 1.06
C -0.17 0.32 -1.89
C 0.48 0.42 -3.12
C 0.22 2.80 -3.06

Structure: C=C[C@H](N/C=C\c1ccc(N)cc1)B(O)O

44
C12H26N2O2SSi
H 1.12 0.68 1.15
H 0.93 -5.52 -1.45
N 1.47 0.77 -0.86
H 2.16 -1.43 0.35
H 0.63 -3.81 -3.49
H -0.23 5.01 0.90
H 2.62 -1.33 -1.95
H 2.10 -3.67 -2.53
H 0.26 -4.14 0.74
H 0.21 0.43 -2.55
C 0.62 -2.18 -2.01
N -1.09 2.11 0.37
H -1.31 2.51 -0.53
H 1.87 0.94 -2.85
O -1.60 0.08 -0.95
H -0.33 -1.89 -2.47
C -0.08 2.58 3.09
H -1.95 5.05 0.52
S -1.00 0.48 0.29
H -0.70 -2.24 -0.31
H 0.92 2.79 2.71
H 0.81 -1.58 1.47
H 1.82 -1.28 -3.51
H -3.27 3.29 3.42
H -1.39 5.48 2.13
C 0.47 -4.54 -1.41
C 0.79 0.16 0.25
O -1.49 -0.03 1.54
C 0.78 -3.76 -0.14
H 1.37 1.78 -0.81
C 1.66 -1.15 -2.44
H 1.86 -3.81 0.06
H -3.85 2.96 1.78
C 1.24 0.30 -2.23
H -0.22 3.15 4.01
C -3.09 2.70 2.51
C -1.22 4.80 1.29
Si -1.39 3.03 1.85
C 1.01 -3.59 -2.49
H -0.15 1.52 3.34
C 1.07 -1.33 0.44
C 0.38 -2.32 -0.48
H -3.20 1.65 2.76
H -0.61 -4.66 -1.52

Structure: C[Si](C)(C)NS(=O)(=O)[C@H]1C[C@@H]2CCC[C@@H]2CCN1